## Calculated reaction energies (isolated molecules, 298.15 K, from a machine-learned potential, ±4 kJ/mol)

reaction: type | reaction enthalpy (kJ/mol) | ΔG (kJ/mol)
Nc1ccc(-c2cc(=O)[nH]c(=O)[nH]2)cc1[N+](=O)[O-] + water (O) ⇌ Nc1ccc(-c2cc(=O)[nH]c(=O)[nH]2)cc1 + nitric acid (O[N+](=O)[O-]): reverse of the nitration of the aromatic ring with nitric acid | 128 | 122
Nc1ccc(-c2cc(=O)[nH]c(=O)[nH]2)c([N+](=O)[O-])c1 + water (O) ⇌ Nc1ccc(-c2cc(=O)[nH]c(=O)[nH]2)cc1 + nitric acid (O[N+](=O)[O-]): reverse of the nitration of the aromatic ring with nitric acid | 100 | 94
Nc1ccc(-c2cc(=O)[nH]c(=O)[nH]2)cc1Cl + hydrogen chloride (Cl) ⇌ Nc1ccc(-c2cc(=O)[nH]c(=O)[nH]2)cc1 + chlorine (ClCl): reverse of the chlorination of the aromatic ring | 124 | 121
Nc1ccc(-c2[nH]c(=O)[nH]c(=O)c2Cl)cc1 + hydrogen chloride (Cl) ⇌ Nc1ccc(-c2cc(=O)[nH]c(=O)[nH]2)cc1 + chlorine (ClCl): reverse of the chlorination of the aromatic ring | 98 | 96
ethane (CC) + CCc1cccc2cc([N+](=O)[O-])[nH]c12 ⇌ CC(C)c1cccc2cc([N+](=O)[O-])[nH]c12 + methane (C): reverse of the exchange of groups with methane | -13 | -8
CC(C)c1cccc2c(Cl)c([N+](=O)[O-])[nH]c12 + hydrogen chloride (Cl) ⇌ CC(C)c1cccc2cc([N+](=O)[O-])[nH]c12 + chlorine (ClCl): reverse of the chlorination of the aromatic ring | 102 | 100
CC(C)c1cc([N+](=O)[O-])cc2cc([N+](=O)[O-])[nH]c12 + water (O) ⇌ CC(C)c1cccc2cc([N+](=O)[O-])[nH]c12 + nitric acid (O[N+](=O)[O-]): reverse of the nitration of the aromatic ring with nitric acid | 129 | 123
CC(C)c1c([N+](=O)[O-])ccc2cc([N+](=O)[O-])[nH]c12 + water (O) ⇌ CC(C)c1cccc2cc([N+](=O)[O-])[nH]c12 + nitric acid (O[N+](=O)[O-]): reverse of the nitration of the aromatic ring with nitric acid | 110 | 104
methyl formate (COC=O) + Cc1ccc(-c2ccccc2)[nH]1 ⇌ COC(=O)c1ccc(-c2ccccc2)[nH]1 + methane (C): reverse of the exchange of groups with methane | -54 | -42
COC(=O)c1[nH]c(-c2ccccc2)cc1Cl + hydrogen chloride (Cl) ⇌ COC(=O)c1ccc(-c2ccccc2)[nH]1 + chlorine (ClCl): reverse of the chlorination of the aromatic ring | 108 | 106
COC(=O)c1ccc(-c2ccc([N+](=O)[O-])cc2)[nH]1 + water (O) ⇌ COC(=O)c1ccc(-c2ccccc2)[nH]1 + nitric acid (O[N+](=O)[O-]): reverse of the nitration of the aromatic ring with nitric acid | 127 | 121
COC(=O)c1cc(Cl)c(-c2ccccc2)[nH]1 + hydrogen chloride (Cl) ⇌ COC(=O)c1ccc(-c2ccccc2)[nH]1 + chlorine (ClCl): reverse of the chlorination of the aromatic ring | 111 | 109
Sc1nc(CCl)no1 + hydrogen chloride (Cl) ⇌ Cc1noc(S)n1 + chlorine (ClCl): reverse of the chlorination of a saturated carbon | 97 | 96